## Geometry (computed, gas phase, Å, at the energy minimum)

### C=C[C@@H]1CC[C@@H]2[C@@H](S)[C@H](OCC)CO[C@@H]2C[C@@H]1CO, C15H26O3S

Rotational constants (GHz): 0.539, 0.193, 0.172

45
C15H26O3S
H -2.3336 3.8325 -3.5051
O -2.1375 1.7504 -1.9278
C 1.1648 -1.2524 2.0430
H -3.6162 3.8845 -2.2908
H 1.9174 0.4253 -0.4053
C 1.3734 -1.6014 -0.8969
C -0.4206 0.1182 -1.5716
H 1.7156 -1.7025 -1.9258
O 0.3892 -1.9534 4.2591
C 2.2731 -0.5845 -0.1913
C -0.7959 -1.3704 0.4303
H -4.0145 3.5569 -3.9833
C -1.9143 0.4079 -1.5518
H 3.2109 -1.4958 1.5153
C -3.1032 1.9101 -2.9551
C -2.4611 0.2107 -0.1469
H -0.1406 -0.8988 -3.6903
H -0.4918 -1.6077 4.1056
H 0.0673 0.4543 1.2745
H -2.7560 1.4036 -3.8609
H 1.4856 -2.5871 -0.4371
H 1.2520 -0.1029 3.8769
H -0.7670 -2.4234 0.7182
C 2.9272 0.5555 1.8953
H -0.8611 -0.5445 2.3683
H -3.5435 0.3250 -0.1454
S 0.2588 0.3019 -3.2497
O -2.1887 -1.0880 0.3360
C 1.3213 -1.1466 3.5560
H 2.2409 1.3964 1.8358
C -3.2785 3.3881 -3.1986
C -0.1199 -1.2481 -0.9409
H -2.4206 -0.2799 -2.2379
H -2.0373 0.9824 0.5049
H -4.0508 1.4524 -2.6498
C 4.1387 0.7466 2.4147
H 3.2718 -0.6266 -0.6276
C 2.4351 -0.7461 1.3323
H 1.0812 -2.3235 1.8373
H 4.8513 -0.0656 2.4822
H 2.3045 -1.5122 3.8498
C -0.1267 -0.5828 1.5587
H -0.6117 -1.9953 -1.5748
H 4.4512 1.7138 2.7809
H 0.0597 0.9227 -1.0101

### C=C[C@@H]1CC[C@@H]2[C@H](CC[C@@H]2P(C)C)O1, C12H21OP

Rotational constants (GHz): 1.356, 0.343, 0.291

35
C12H21OP
H 0.1435 -1.7883 -1.5565
C -0.1436 -1.4102 -0.5741
H -0.0181 -3.8093 2.9122
P -1.4802 1.3116 -1.7510
H -1.3701 -0.7962 -2.9942
H 1.6136 -0.2486 -0.2760
C 0.8643 1.6770 1.2973
H -0.4100 0.4635 -3.7965
C 0.5294 -0.0858 -0.2560
H 1.2135 3.0554 -0.3780
H 0.5389 2.2399 2.1695
H -1.0890 -1.7019 2.0210
H -2.1791 0.4723 -3.9083
C 0.2026 0.3247 1.1720
H 1.9435 1.5319 1.3632
C 0.4651 2.3467 -0.0285
H -1.2307 -1.2827 -0.5735
C 0.2355 1.1944 -1.0626
O 0.6505 -0.6191 2.1183
C 1.3317 -2.5577 3.9180
H -1.2564 3.7460 -1.8648
C -1.3152 2.9391 -2.5926
H 1.7907 -1.5827 3.9841
H -0.4588 2.9096 0.1208
C 0.2599 -2.4101 0.5118
C 0.4393 -2.8278 2.9687
H -0.2816 -3.3503 0.3923
C -1.3345 0.2593 -3.2530
H 1.3269 -2.6321 0.4334
H -0.4312 2.9717 -3.2327
H 0.9314 1.2839 -1.9012
H -2.2000 3.1070 -3.2063
C -0.0040 -1.8626 1.9168
H 1.6114 -3.3077 4.6431
H -0.8892 0.4392 1.2637

### C=C[C@@H]1CC[C@@H]2[C@H](CC[C@H]2P(C)C)O1, C12H21OP

Rotational constants (GHz): 1.402, 0.321, 0.275

35
C12H21OP
C -1.7307 1.1314 2.9705
C 0.2712 1.1467 0.9396
H -2.3917 0.3950 2.5185
H -1.3522 -3.1302 -0.4117
H -0.3212 -4.1463 -2.5507
O 0.7452 -1.0172 -1.9774
C 0.0245 -3.1408 -2.7645
H 0.0032 -3.4202 -4.8445
C -1.0301 -2.1386 -0.7349
H -2.3266 1.7350 3.6552
C 0.2507 -2.2817 -1.5624
H 0.5444 -1.7488 -4.2484
H 0.8294 2.9542 -0.1810
H 2.5908 1.1562 -1.4862
H -1.7851 -1.0626 0.9798
H 0.8199 0.6469 1.7470
H 0.9664 1.5492 -2.0479
P -1.0179 2.2342 1.6830
H -0.1458 -1.6668 1.1846
H -0.5465 3.8629 3.4199
C 0.0697 3.2348 2.7777
H -0.9560 0.6147 3.5401
H 1.0146 -2.7579 -0.9271
C 1.5402 1.1644 -1.2045
C 1.0077 -0.2078 -0.8545
C -0.8355 -1.2107 0.4665
H 1.7250 -0.7296 -0.1994
H -1.8078 -1.7366 -1.3885
H 2.1770 2.1849 0.6323
H -0.9576 0.5643 -0.7263
C 0.2002 -2.7469 -4.0231
C -0.2436 0.0914 -0.0400
H 0.7023 2.6026 3.4041
H 0.7027 3.8878 2.1787
C 1.2632 1.9861 0.0755